# Calculated bonds broken and formed (isolated molecules, 298.15 K, bond dissociation enthalpies in kcal/mol, machine-learned potential, ±0.4 kcal/mol)

NCCSCO + C (methane) -> CSCO + CCN (ethylamine): ΔH 7.2 kcal/mol
  broken: S-C in NCCSCO 78.5, C-H in C (methane) 104.7
  formed: S-C in CSCO 74.3, C-H in CCN (ethylamine) 101.7